Isomers, computed (gas phase, 298.15 K)

C17H29N3O (±0.3 kcal/mol):

| isomer | enthalpy above the lowest of these (kcal/mol) |
| --- | --- |
| C#C[C@@H]1C[C@@H](NC)CN1[C@@H](CNO)[C@]12CCC[C@@H]1CCC2 | 14.2 |
| C#C[C@@H]1C[C@@H](NC)CN1[C@H](CNO)[C@]12CCC[C@@H]1CCC2 | 14.1 |
| C#C[C@@H]1C[C@@H](NC)CN1[C@@H](CNO)[C@]12CCC[C@H]1CCC2 | 0.0 |
| C#C[C@@H]1C[C@H](NC)CN1[C@@H](CNO)[C@]12CCC[C@@H]1CCC2 | 12.9 |

C5H6F2O3 (±0.2 kcal/mol):

| isomer | enthalpy above the lowest of these (kcal/mol) |
| --- | --- |
| O=C(O)/C=C\[C@@H](O)C(F)F | 0.7 |
| O=C(O)/C=C/[C@@H](O)C(F)F | 0.0 |

C7H7F3S (±0.2 kcal/mol):

| isomer | enthalpy above the lowest of these (kcal/mol) |
| --- | --- |
| FC(F)(F)/C=C/C=C/C=C\S | 0.2 |
| FC(F)(F)/C=C/C=C\C=C/S | 1.8 |
| FC(F)(F)/C=C/C=C\C=C\S | 1.5 |
| FC(F)(F)/C=C/C=C/C=C/S | 0.0 |

C10H6N2O (±0.6 kcal/mol):

| isomer | enthalpy above the lowest of these (kcal/mol) |
| --- | --- |
| N#CCC(=O)c1cccc(C#N)c1 | 12.9 |
| N#Cc1cc2cccc(C=O)c2[nH]1 | 0.0 |
| N#Cc1cccc2cc(C=O)[nH]c12 | 0.1 |
| N#Cc1cccnc1-c1ccco1 | 21.3 |

C10H6N6O3 (±0.8 kcal/mol):

| isomer | enthalpy above the lowest of these (kcal/mol) |
| --- | --- |
| NC(=O)c1cc2nc[nH]c2c(C(=O)c2conn2)n1 | 0.0 |
| O=C(O)N(O)c1c2cncnc2cc2nncnc12 | 33.4 |

C10H8ClF3O (±0.2 kcal/mol):

| isomer | enthalpy above the lowest of these (kcal/mol) |
| --- | --- |
| O[C@@H](/C=C/C(F)(F)F)c1ccc(Cl)cc1 | 0.0 |
| O[C@@H](/C=C\C(F)(F)F)c1ccc(Cl)cc1 | 2.7 |